Tautomeric equilibria (computed, gas phase, 298.15 K, ±1.4 to 4 kJ/mol)

tautomer A                                tautomer B                                     ΔH (A to B) (kJ/mol)  ΔG (A to B) (kJ/mol)
C=Cc1nc(OC(F)(F)F)nc(C(N)=O)c1N           C=Cc1nc(OC(F)(F)F)nc(C(=N)O)c1N                46                    48
C=Cc1nc(OC(F)(F)F)nc(C(N)=O)c1N           C=CC1=NC(OC(F)(F)F)=NC(C(=N)O)C1=N             180                   180
C=Cc1nc(OC(F)(F)F)nc(C(N)=O)c1N           C=CC1=NC(OC(F)(F)F)=NC(C(N)=O)C1=N             124                   123
C=Cc1nc2nc(C(C)NC)c(NO)c(F)c2nc1C(F)(F)F  C=CC1N=C2N=C(C(C)NC)C(=NO)C(F)=C2N=C1C(F)(F)F  128                   122
C=Cc1nc2nc(C(C)NC)c(NO)c(F)c2nc1C(F)(F)F  C=CC1=C(C(F)(F)F)Nc2c(nc(C(C)NC)c(N=O)c2F)N1   87                    81
C=Cc1nc2nc(C(C)NC)c(NO)c(F)c2nc1C(F)(F)F  C=CC1Nc2nc(C(C)NC)c(N=O)c(F)c2N=C1C(F)(F)F     97                    93
C=Cc1nc2nc(C(C)NC)c(NO)c(F)c2nc1C(F)(F)F  C=CC1N=C2NC(C(C)NC)=C(N=O)C(F)=C2N=C1C(F)(F)F  119                   114
C=Cc1ncc(O)s1                             CC=C1N=CC(=O)S1                                -37                   -37
C=Cc1ncc(O)s1                             C=CC1=NCC(=O)S1                                -31                   -31
C=Cc1ncn(CCc2nc(Cl)[nH]c2S)n1             C=Cc1ncn(CCc2[nH]c(Cl)nc2S)n1                  7                     5
C=Cc1ncn(CCc2nc(Cl)[nH]c2S)n1             C=Cc1ncn(CCC2NC(Cl)=NC2=S)n1                   43                    44
C=Cc1ncn(CCc2nc(Cl)[nH]c2S)n1             C=Cc1ncn(CCC2N=C(Cl)N=C2S)n1                   56                    56
C=Cc1ncn(CCc2nc(Cl)[nH]c2S)n1             C=Cc1ncn(CCC2N=C(Cl)NC2=S)n1                   24                    28
C=Cc1nn[nH]n1                             CC=C1N=NN=N1                                   90                    87
C=Cc1nn[nH]n1                             C=Cc1nnn[nH]1                                  9                     8
C=Cc1nnc(C(=O)OCOc2ncon2)c(S)n1           C=CC1=NC(=S)C(C(=O)OCOc2ncon2)N=N1             108                   110
C=Cc1nnc(C(=O)OCOc2ncon2)c(S)n1           C=Cc1nnc(C(=O)OCOc2ncon2)c(=S)[nH]1            15                    13
C=Cc1nnc(C(=O)OCOc2ncon2)c(S)n1           C=Cc1nc(=S)c(C(=O)OCOc2ncon2)n[nH]1            21                    19
C=Cc1nnc(Cl)[nH]1                         CC=C1N=NC(Cl)=N1                               54                    54
C=Cc1nnc(Cl)[nH]1                         C=Cc1n[nH]c(Cl)n1                              -27                   -26
C=Cc1nnc(Cl)[nH]1                         C=Cc1nc(Cl)n[nH]1                              -27                   -26
C=Cc1nnc(F)[nH]1                          C=Cc1n[nH]c(F)n1                               -30                   -29
C=Cc1nnc(F)[nH]1                          C=Cc1nc(F)n[nH]1                               -37                   -36
C=Cc1nnc(F)[nH]1                          CC=C1N=NC(F)=N1                                43                    43
C=Cc1nnc(NN)[nH]1                         CCc1nnc(N=N)[nH]1                              1                     -1
C=Cc1nnc(NN)[nH]1                         C=Cc1n[nH]c(=NN)[nH]1                          13                    10
C=Cc1nnc(NN)[nH]1                         CC=C1NN=C(N=N)N1                               76                    73
C=Cc1nnc(NN)[nH]1                         C=Cc1nc(=NN)[nH][nH]1                          54                    56
C=Cc1nnc(NN)s1                            CC=C1N=NC(=NN)S1                               28                    27
C=Cc1nnc(NN)s1                            C=Cc1n[nH]c(=NN)s1                             9                     5
C=Cc1nncnc1NC(F)F                         C=Cc1n[nH]cnc1=NC(F)F                          21                    22
C=Cc1nncnc1NC(F)F                         CC=C1N=NC=NC1=NC(F)F                           105                   103
C=Cc1nncnc1NC(F)F                         C=Cc1nnc[nH]c1=NC(F)F                          35                    34
C=Cc1nonc1CC(CC1NCCCC1O)C(=O)OC           C=Cc1nonc1CC(CC1NCCCC1O)=C(O)OC                80                    81